Calculated positions (bohr) and forces (hartree/bohr, ±0.00018), distorted molecules. Atoms in the order of the SMILES, hydrogens last

# N#CC[SiH2]C(=O)O

Energy above the relaxed shape: 0.1178 hartree

N1: at (-2.884, -0.809, -6.262); force (0.0001, 0.0003, -0.0001)
C2: at (-1.747, 0.045, -4.602); force (-0.0007, -0.0022, 0.0011)
C3: at (-0.351, 1.009, -2.439); force (0.0031, 0.0027, 0.0040)
Si4: at (-0.595, -1.198, 0.332); force (-0.0338, -0.0248, -0.0483)
C5: at (1.053, -0.207, 2.995); force (0.1074, 0.2302, -0.0544)
O6: at (2.383, 2.421, 2.633); force (-0.0703, -0.1212, -0.0056)
O7: at (1.500, -0.920, 5.086); force (-0.0028, -0.0956, 0.1259)
H8: at (-1.082, 2.857, -1.901); force (0.0006, -0.0002, 0.0004)
H9: at (1.631, 1.255, -2.937); force (-0.0001, 0.0003, 0.0005)
H10: at (0.496, -3.682, -0.262); force (-0.0016, -0.0021, -0.0034)
H11: at (-3.225, -1.439, 1.192); force (-0.0025, -0.0013, -0.0026)
H12: at (2.517, 0.064, 6.250); force (0.0006, 0.0136, -0.0176)

Bond to hydrogen, length, relaxed length, force on H away from its neighbour:
C3–H8 2.059 2.059 -0.0003
C3–H9 2.058 2.058 -0.0002
Si4–H10 2.777 2.777 0.0020
Si4–H11 2.778 2.778 0.0017
O7–H12 1.832 1.832 -0.0035

# CC(=O)NCC(=O)SC[S@](C)=O

Energy above the relaxed shape: 0.0735 hartree

C1: at (-0.163, -4.684, -4.693); force (-0.0001, 0.0002, -0.0001)
C2: at (0.455, -2.091, -3.711); force (0.0000, -0.0010, -0.0003)
O3: at (2.222, -1.678, -2.293); force (0.0002, 0.0004, 0.0009)
N4: at (-1.075, -0.172, -4.502); force (-0.0009, 0.0003, -0.0003)
C5: at (-0.762, 2.258, -3.333); force (0.0006, 0.0004, 0.0000)
C6: at (-1.203, 2.124, -0.486); force (-0.0009, -0.0013, -0.0011)
O7: at (-2.617, 0.634, 0.482); force (0.0003, 0.0001, 0.0006)
S8: at (0.550, 4.445, 1.184); force (0.0017, 0.0001, 0.0009)
C9: at (-0.353, 3.657, 4.351); force (-0.0007, 0.0010, 0.0097)
S10: at (2.117, 1.920, 6.003); force (-0.0343, -0.0118, 0.0829)
C11: at (1.786, -1.009, 4.333); force (-0.0009, -0.0041, 0.0083)
O12: at (0.796, 1.385, 9.350); force (0.0337, 0.0138, -0.1011)
H13: at (1.560, -5.547, -5.401); force (0.0001, 0.0000, 0.0000)
H14: at (-1.582, -4.660, -6.179); force (0.0000, 0.0000, 0.0000)
H15: at (-0.845, -5.824, -3.123); force (0.0000, 0.0001, 0.0000)
H16: at (-2.748, -0.606, -5.281); force (0.0005, 0.0000, 0.0002)
H17: at (-2.119, 3.582, -4.132); force (-0.0001, 0.0000, 0.0000)
H18: at (1.137, 2.974, -3.682); force (-0.0003, 0.0000, 0.0000)
H19: at (-2.081, 2.537, 4.328); force (0.0010, 0.0004, 0.0001)
H20: at (-0.613, 5.387, 5.431); force (-0.0006, -0.0008, -0.0005)
H21: at (-0.146, -1.676, 4.555); force (0.0012, 0.0000, -0.0001)
H22: at (2.278, -0.778, 2.347); force (0.0003, 0.0026, 0.0004)
H23: at (3.104, -2.303, 5.234); force (-0.0008, -0.0003, -0.0004)

Bond to hydrogen, length, relaxed length, force on H away from its neighbour:
C1–H13 2.053 2.053 0.0001
C1–H14 2.055 2.055 0.0000
C1–H15 2.057 2.057 -0.0001
N4–H16 1.896 1.896 -0.0005
C5–H17 2.057 2.057 0.0001
C5–H18 2.059 2.059 -0.0003
C9–H19 2.059 2.059 -0.0011
C9–H20 2.056 2.056 -0.0009
C11–H21 2.056 2.056 -0.0011
C11–H22 2.059 2.059 0.0000
C11–H23 2.055 2.055 -0.0005

# CS[C@](O)(C#N)CC(=O)O

Energy above the relaxed shape: 0.1403 hartree

C1: at (1.666, -3.043, -3.687); force (-0.1320, -0.0032, -0.0728)
S2: at (-0.186, -0.113, -2.682); force (0.0415, -0.0267, -0.0394)
C3: at (-0.286, -0.780, 0.523); force (-0.0214, -0.0188, 0.0710)
O4: at (2.045, -1.346, 1.991); force (-0.1301, -0.1925, -0.0234)
C5: at (-2.160, -2.841, 0.910); force (-0.0755, -0.1901, -0.0033)
N6: at (-3.403, -4.973, 0.936); force (0.0946, 0.1736, 0.0002)
C7: at (-1.735, 1.411, 1.843); force (0.0861, 0.0461, -0.0813)
C8: at (0.222, 3.890, 1.829); force (-0.1086, -0.0292, -0.0243)
O9: at (2.445, 3.838, 1.703); force (0.0155, 0.0132, 0.0062)
O10: at (-1.453, 5.955, 1.615); force (0.0213, -0.0579, 0.0133)
H11: at (2.081, -3.115, -5.703); force (0.0000, 0.0230, -0.0034)
H12: at (3.236, -3.379, -2.840); force (0.0977, -0.0110, 0.0684)
H13: at (0.418, -4.791, -3.714); force (0.0084, 0.0233, 0.0186)
H14: at (2.654, 0.083, 1.868); force (0.1094, 0.2049, -0.0068)
H15: at (-1.968, 1.073, 3.660); force (-0.0191, -0.0244, 0.0841)
H16: at (-3.407, 1.660, 0.752); force (-0.0140, 0.0163, -0.0001)
H17: at (-0.309, 7.239, 1.356); force (0.0262, 0.0534, -0.0071)

Bond to hydrogen, length, relaxed length, force on H away from its neighbour:
C1–H11 2.060 2.054 0.0025
C1–H12 1.815 2.050 0.1185
C1–H13 2.148 2.054 -0.0241
O4–H14 1.558 1.834 0.2312
C7–H15 1.863 2.062 0.0888
C7–H16 2.012 2.054 0.0137
O10–H17 1.739 1.827 0.0577